Computed geometry (gas phase, Å, at the energy minimum)

37
C11H18N3O3PS
H -1.2917 -1.3393 0.1429
H 1.7761 2.7983 1.2174
H -2.2922 0.0715 -1.2947
C -1.0585 1.3918 3.2840
H 2.6472 -1.9768 0.3675
C -0.2459 -2.0399 1.8395
H 0.1244 3.3598 1.5309
H -0.9816 -2.9948 -4.0840
P 0.5319 1.0845 2.4250
C 0.0181 0.2421 0.8060
O -1.8878 1.9833 0.3310
C 0.9631 2.7999 1.9399
N -1.4414 0.5438 -1.5704
O 0.8502 -2.5253 1.0910
C 0.4695 -1.4665 -4.5323
C -0.6044 -2.0095 -3.8477
C 1.2870 -0.3264 0.1424
H -1.8252 -0.5702 1.6433
C -0.7527 -0.1397 -2.5860
H 2.2049 -1.1980 1.8981
C 0.3071 0.4361 -3.3017
H -0.9245 -2.8795 1.9734
H 1.3147 3.2890 2.8487
H 0.0936 -1.7055 2.8264
H 2.0515 0.4471 0.0583
C 1.8315 -1.5181 0.9216
N 0.9248 -0.2376 -4.2635
H -1.4580 0.4642 3.6907
H 1.0533 -0.6661 -0.8686
H 0.9681 -2.0170 -5.3172
H -0.8283 2.0445 4.1272
C -0.9516 -0.9165 1.0913
S -0.7627 1.4029 -0.3301
N -1.2180 -1.3511 -2.8600
H -1.7984 1.8718 2.6477
H 0.6443 1.4366 -3.0785
O 0.2616 2.2107 -0.9098

Structure: CP(C)C1(S(=O)(=O)Nc2cnccn2)CCOCC1

29
C7H16NO2PS2
C 2.3301 -0.5313 0.8495
O -2.0605 0.9558 -1.4569
H -1.0623 1.6592 0.9433
H -2.1346 -0.0185 2.2230
H 3.3539 -0.7610 0.5457
O -0.3551 -0.3886 -2.6863
N 0.1038 1.9752 -2.1417
S 0.6987 1.0663 2.4046
P -0.8307 -1.3565 0.6610
H 1.9331 -1.4054 1.3641
C 2.3531 0.6441 1.8130
C -0.0300 1.3564 0.7804
H 0.5487 1.8493 -3.0395
H -2.8956 -0.0037 0.6040
C 1.5139 -0.2569 -0.4135
H -2.2838 -1.7102 -1.3265
C -2.3624 -0.6072 1.3362
H -0.5182 2.7709 -2.1294
C 0.0476 0.1276 -0.1371
H -2.9981 -1.4373 1.6466
C -1.5607 -2.2826 -0.7489
H -2.0599 -3.1439 -0.3028
H 1.5337 -1.1346 -1.0601
H 2.7911 1.5286 1.3448
H 0.5019 2.1863 0.3130
H 2.9370 0.4090 2.7013
H -0.7817 -2.6472 -1.4141
H 1.9834 0.5616 -0.9684
S -0.6965 0.5948 -1.7052

Structure: CP(C)[C@]1(S(N)(=O)=O)CCCSC1

36
C13H16N3O2PS
C -0.6334 0.6532 2.8717
C 0.8326 -0.4423 -0.3513
O -0.1736 -2.3975 0.6435
N -1.6811 -1.4273 3.0813
H 1.6208 1.8944 0.9308
C 0.1044 -1.7492 -0.5774
P 0.5045 0.2160 -3.1277
H -0.7963 -1.6114 -1.1787
H 2.6061 2.4233 -1.7677
C -0.0771 1.2938 2.0127
H 0.7567 -2.4279 -1.1278
C 0.1719 0.9148 -0.3274
H 1.5968 -0.5431 0.4131
H -2.6249 -3.2276 3.3983
C 0.7660 1.8451 -3.9218
H 1.9537 -1.7095 -3.3793
H 0.1654 2.8533 0.6202
H 0.1488 2.5961 -3.4285
H -0.7457 -1.8590 1.2082
C 1.8794 -0.7383 -3.8671
C -2.3410 -2.2869 3.8509
H -2.5413 -0.7076 6.6451
H 1.6464 -0.9068 -4.9183
N -1.6204 0.0278 4.9590
C 1.1860 0.5428 -1.4424
C -1.3415 -0.2777 3.6895
C 0.5397 1.8482 0.8120
N -2.6809 -2.0929 5.1240
H -1.6651 0.2787 -1.4038
H 2.8334 -0.2197 -3.7837
O -1.9473 1.9759 -0.3722
C -1.2576 1.0516 -0.7397
C -2.2906 -0.9171 5.6138
S 2.8536 1.1937 -1.2978
H 1.8103 2.1573 -3.9019
H 0.4415 1.7755 -4.9596

Structure: CP(C)[C@]1(S)[C@H](CO)[C@@]1(C=O)CC#Cc1ncncn1

20
C5H10NO2PS
H -2.4862 -1.7914 -1.1452
H -0.0575 -0.2129 -2.5137
H -1.6171 0.6285 -2.5561
H -0.7793 -2.2902 -1.1580
C -0.6891 0.5107 -1.9975
C 0.5833 -0.2480 0.4025
O 0.6470 2.9727 0.5535
P -1.1057 -0.0146 -0.2938
H -0.2798 -0.2742 2.4488
H 1.3885 -1.0379 2.3428
H -1.7055 -2.2710 0.3606
H -0.1918 1.4798 -1.9633
O -0.4412 2.2182 2.2743
H 2.0666 -0.3552 -1.4382
S 1.8169 -1.2285 -0.4546
N 0.3824 2.1127 1.3837
C 1.1547 0.8589 1.2604
C -1.5482 -1.7657 -0.5914
C 0.6566 -0.3681 1.9180
H 2.2053 1.0761 1.1675

Structure: CP(C)[C@]1(S)C[C@@H]1[N+](=O)[O-]

33
C8H16FO4PS3
S 2.4714 -2.0396 2.1767
C 2.2679 -0.7174 -0.2841
H -1.7899 1.9315 -1.0732
S -1.6548 0.4972 1.6134
H -3.0042 -0.4730 -0.7275
H -0.2067 -0.2644 -3.4658
C -0.1046 -1.2289 -2.9657
H 3.3379 -0.7143 -0.4863
C 1.5739 0.4207 -1.0189
O 0.4877 1.9211 1.2328
H 2.0207 1.3716 -0.7246
O -2.0987 -0.8620 1.5351
C 2.0728 -0.5603 1.2087
O -2.4601 1.5382 1.0292
C -1.3386 0.8969 3.3009
H 3.7763 -1.9764 1.8882
H -2.9067 -1.6406 -2.0400
P -0.7183 -1.1916 -1.2312
H 0.9279 -1.5686 -3.0201
H 1.7040 0.3181 -2.0939
H -2.3088 0.8208 3.7873
H -0.9443 1.9048 3.3617
H -0.7186 -1.9595 -3.4931
O 0.7460 -0.3100 1.5615
C 0.0649 0.4555 -0.6824
F 2.8610 0.4843 1.6312
C 0.0272 0.6694 0.8595
H -0.6440 0.1666 3.7035
H 0.2043 2.5387 0.5398
C -2.4516 -0.7416 -1.6227
H 1.8616 -1.6830 -0.5784
S -0.5416 1.9392 -1.5598
H -2.5139 0.0568 -2.3616

Structure: CP(C)[C@]1(S)CC[C@](F)(S)O[C@]1(O)S(C)(=O)=O

33
C8H16FO4PS3
H -2.4963 -1.7846 1.6698
S -0.5366 1.8776 1.3754
H 0.0570 -2.0909 -1.6450
S -2.0379 -0.4921 -0.7994
H -1.5626 -2.2988 3.0908
H -1.2980 -3.3210 -0.0492
H 0.4537 -3.6713 -0.0332
H 0.1393 3.8607 0.3091
F 0.6813 2.0516 -3.1190
H -0.4544 -0.0758 -2.9460
O 1.6174 0.6733 0.5983
O -1.9036 2.1263 1.0165
S 2.8496 1.2848 -1.9192
C -0.3929 -3.3354 0.5604
H 3.0660 1.2776 -3.2409
H -1.7153 -0.5787 2.7337
P -0.0773 -1.7028 1.3299
H -2.5572 0.2963 0.1478
H 0.0193 3.9809 2.0960
H 1.6040 -0.0322 1.2673
O 0.3733 1.6520 -1.0022
H -0.5329 -4.0446 1.3761
C -1.6260 -1.5645 2.2870
C 0.3214 0.8212 0.1137
H 1.1951 -0.6098 -3.3053
C 1.0342 1.1689 -2.1447
H 1.5141 -1.3549 -0.9820
C 0.3690 3.3847 1.2556
C -0.3308 -0.5641 -0.1654
H 1.4273 3.1627 1.3501
O -0.2456 1.2578 2.6385
C 0.5012 -1.1476 -1.3329
C 0.5443 -0.2069 -2.5317

Structure: CP(C)[C@]1(S)CC[C@](F)(S)O[C@@]1(O)S(C)(=O)=O